Addition of hydrogen cyanide to the carbonyl group with C#N by substituent (calculated, gas phase, 298.15 K, ±3 kJ/mol)

substituent: molecule | product | reaction enthalpy (kJ/mol)
- phenyl: O=C(O)CC(=O)Cc1ccccc1 | N#CC(O)(CC(=O)O)Cc1ccccc1 | -57
- hydroxy: O=C(O)CC(=O)CO | N#CC(O)(CO)CC(=O)O | -56
- hydroxymethyl: O=C(O)CC(=O)CCO | N#CC(O)(CCO)CC(=O)O | -53
- ethyl: CCCC(=O)CC(=O)O | CCCC(O)(C#N)CC(=O)O | -56
- 2-thienyl: O=C(O)CC(=O)Cc1cccs1 | N#CC(O)(CC(=O)O)Cc1cccs1 | -57
- methylsulfonyl: CS(=O)(=O)CC(=O)CC(=O)O | CS(=O)(=O)CC(O)(C#N)CC(=O)O | -52
- cyclopropyl: O=C(O)CC(=O)CC1CC1 | N#CC(O)(CC(=O)O)CC1CC1 | -58
- tert-butyl: CC(C)(C)CC(=O)CC(=O)O | CC(C)(C)CC(O)(C#N)CC(=O)O | -46
- methylthio: CSCC(=O)CC(=O)O | CSCC(O)(C#N)CC(=O)O | -46
- trifluoromethyl: O=C(O)CC(=O)CC(F)(F)F | N#CC(O)(CC(=O)O)CC(F)(F)F | -49
- H: CC(=O)CC(=O)O | CC(O)(C#N)CC(=O)O | -56
- chloro: O=C(O)CC(=O)CCl | N#CC(O)(CCl)CC(=O)O | -57